Geometry, computed (isolated molecules, Å, at the energy minimum)

23
C8H12O3
H 2.161 1.893 -2.264
C -1.584 -1.652 0.422
C 0.951 -1.234 0.292
C -1.921 -0.490 1.353
H -2.414 -1.870 -0.246
C 2.213 2.124 -1.199
O -1.533 -0.487 2.498
H 0.784 -0.926 1.323
H -2.235 0.989 -0.143
H 2.890 -0.299 0.074
O -0.479 -1.083 -1.614
H 1.350 -2.251 0.321
H 1.827 3.124 -1.027
H -3.712 0.247 0.466
C -2.731 0.624 0.756
C 1.391 1.116 -0.445
C -0.379 -1.298 -0.426
H 3.260 2.066 -0.905
H 2.081 -0.622 -1.446
H -1.350 -2.512 1.049
C 1.915 -0.304 -0.416
O 0.350 1.413 0.102
H -2.837 1.430 1.475

Structure: CC(=O)CCC(=O)CC(C)=O